Acidities of CS(=O)(=O)c1coc(Br)n1, calculated (isolated molecules, 298.15 K, machine-learned potential, ±0.02 eV)

ion formed: atom, deprotonation enthalpy (eV)
[CH2-]S(=O)(=O)c1coc(Br)n1: C, 15.378